**Reaction enthalpies from bond strengths (computed, isolated molecules, 298.15 K, bond dissociation enthalpies in kcal/mol, ±0.5 kcal/mol)**

NCNC(N)=S + OO → NCO + NC(=S)NO
Broken: C-N in NCNC(N)=S 77.2, O-O in OO 50.1
Formed: C-O in NCO 92.4, N-O in NC(=S)NO 56.4
ΔH = 127.3 - 148.8 = -21.5 kcal/mol

CC1CCCC(C2CC2)C1 + CCl → CC1CCC(C)C(C2CC2)C1 + Cl
Broken: C-H in CC1CCCC(C2CC2)C1 99.3, C-Cl in CCl 83.6
Formed: C-C in CC1CCC(C)C(C2CC2)C1 88.8, H-Cl in Cl 103.0
ΔH = 182.9 - 191.8 = -8.9 kcal/mol